# Bond dissociation enthalpies (calculated, gas phase, 298.15 K, from a machine-learned potential, ±0.02 eV)

## OC1C=CC(CF)C=C1

{"bond": "C-O", "radicals_formed": "[OH] (hydroxyl radical) + FCC1C=C[CH]C=C1", "bond_dissociation_enthalpy_ev": 3.095}
{"bond": "C-C", "radicals_formed": "OC1C=C[CH]C=C1 + [CH2]F", "bond_dissociation_enthalpy_ev": 2.922}
{"bond": "C-F", "radicals_formed": "[CH2]C1C=CC(O)C=C1 + [F] (fluorine atom)", "bond_dissociation_enthalpy_ev": 4.925}
{"bond": "O-H", "radicals_formed": "[O]C1C=CC(CF)C=C1 + [H] (hydrogen atom)", "bond_dissociation_enthalpy_ev": 4.633}
{"bond": "C-H", "radicals_formed": "O[C]1C=CC(CF)C=C1 + [H] (hydrogen atom)", "bond_dissociation_enthalpy_ev": 3.150}
{"bond": "C-H", "radicals_formed": "OC1[C]=CC(CF)C=C1 + [H] (hydrogen atom)", "bond_dissociation_enthalpy_ev": 4.820}
{"bond": "C-H", "radicals_formed": "OC1C=[C]C(CF)C=C1 + [H] (hydrogen atom)", "bond_dissociation_enthalpy_ev": 4.766}
{"bond": "C-H", "radicals_formed": "OC1C=C[C](CF)C=C1 + [H] (hydrogen atom)", "bond_dissociation_enthalpy_ev": 3.299}
{"bond": "C-H", "radicals_formed": "OC1C=CC([CH]F)C=C1 + [H] (hydrogen atom)", "bond_dissociation_enthalpy_ev": 4.344}

## OC1C=CCC=C1

{"bond": "C-O", "radicals_formed": "[OH] (hydroxyl radical) + [CH]1C=CCC=C1", "bond_dissociation_enthalpy_ev": 3.102}
{"bond": "O-H", "radicals_formed": "[O]C1C=CCC=C1 + [H] (hydrogen atom)", "bond_dissociation_enthalpy_ev": 4.626}
{"bond": "C-H", "radicals_formed": "O[C]1C=CCC=C1 + [H] (hydrogen atom)", "bond_dissociation_enthalpy_ev": 3.174}
{"bond": "C-H", "radicals_formed": "OC1[C]=CCC=C1 + [H] (hydrogen atom)", "bond_dissociation_enthalpy_ev": 4.817}
{"bond": "C-H", "radicals_formed": "OC1C=[C]CC=C1 + [H] (hydrogen atom)", "bond_dissociation_enthalpy_ev": 4.753}
{"bond": "C-H", "radicals_formed": "OC1C=C[CH]C=C1 + [H] (hydrogen atom)", "bond_dissociation_enthalpy_ev": 3.310}

## OCC1C=CC(F)C=C1

{"bond": "C-O", "radicals_formed": "[OH] (hydroxyl radical) + [CH2]C1C=CC(F)C=C1", "bond_dissociation_enthalpy_ev": 4.139}
{"bond": "C-C", "radicals_formed": "[CH2]O + FC1C=C[CH]C=C1", "bond_dissociation_enthalpy_ev": 2.728}
{"bond": "C-F", "radicals_formed": "OCC1C=C[CH]C=C1 + [F] (fluorine atom)", "bond_dissociation_enthalpy_ev": 3.867}
{"bond": "O-H", "radicals_formed": "[O]CC1C=CC(F)C=C1 + [H] (hydrogen atom)", "bond_dissociation_enthalpy_ev": 4.570}
{"bond": "C-H", "radicals_formed": "O[CH]C1C=CC(F)C=C1 + [H] (hydrogen atom)", "bond_dissociation_enthalpy_ev": 4.128}
{"bond": "C-H", "radicals_formed": "OC[C]1C=CC(F)C=C1 + [H] (hydrogen atom)", "bond_dissociation_enthalpy_ev": 3.292}
{"bond": "C-H", "radicals_formed": "OCC1[C]=CC(F)C=C1 + [H] (hydrogen atom)", "bond_dissociation_enthalpy_ev": 4.772}
{"bond": "C-H", "radicals_formed": "OCC1C=[C]C(F)C=C1 + [H] (hydrogen atom)", "bond_dissociation_enthalpy_ev": 4.836}
{"bond": "C-H", "radicals_formed": "OCC1C=C[C](F)C=C1 + [H] (hydrogen atom)", "bond_dissociation_enthalpy_ev": 3.295}

## [SiH3]C1C=CCC=C1

{"bond": "C-Si", "radicals_formed": "[SiH3] + [CH]1C=CCC=C1", "bond_dissociation_enthalpy_ev": 2.662}
{"bond": "Si-H", "radicals_formed": "[SiH2]C1C=CCC=C1 + [H] (hydrogen atom)", "bond_dissociation_enthalpy_ev": 3.986}
{"bond": "C-H", "radicals_formed": "[SiH3][C]1C=CCC=C1 + [H] (hydrogen atom)", "bond_dissociation_enthalpy_ev": 3.252}
{"bond": "C-H", "radicals_formed": "[SiH3]C1[C]=CCC=C1 + [H] (hydrogen atom)", "bond_dissociation_enthalpy_ev": 4.764}
{"bond": "C-H", "radicals_formed": "[SiH3]C1C=[C]CC=C1 + [H] (hydrogen atom)", "bond_dissociation_enthalpy_ev": 4.770}
{"bond": "C-H", "radicals_formed": "[SiH3]C1C=C[CH]C=C1 + [H] (hydrogen atom)", "bond_dissociation_enthalpy_ev": 3.223}

## C1=CC(C2CO2)C=CN1

{"bond": "C-C", "radicals_formed": "[CH]1C=CNC=C1 + [CH]1CO1", "bond_dissociation_enthalpy_ev": 2.965}
{"bond": "C-H", "radicals_formed": "[C]1=CC(C2CO2)C=CN1 + [H] (hydrogen atom)", "bond_dissociation_enthalpy_ev": 4.860}
{"bond": "C-H", "radicals_formed": "[C]1=CNC=CC1C1CO1 + [H] (hydrogen atom)", "bond_dissociation_enthalpy_ev": 4.913}
{"bond": "C-H", "radicals_formed": "C1=C[C](C2CO2)C=CN1 + [H] (hydrogen atom)", "bond_dissociation_enthalpy_ev": 3.047}
{"bond": "C-H", "radicals_formed": "C1=CC([C]2CO2)C=CN1 + [H] (hydrogen atom)", "bond_dissociation_enthalpy_ev": 4.448}
{"bond": "C-H", "radicals_formed": "[CH]1OC1C1C=CNC=C1 + [H] (hydrogen atom)", "bond_dissociation_enthalpy_ev": 4.492}
{"bond": "N-H", "radicals_formed": "C1=CC(C2CO2)C=C[N]1 + [H] (hydrogen atom)", "bond_dissociation_enthalpy_ev": 3.559}

## C1=CNC=CC1

{"bond": "C-H", "radicals_formed": "[C]1=CNC=CC1 + [H] (hydrogen atom)", "bond_dissociation_enthalpy_ev": 4.891}
{"bond": "C-H", "radicals_formed": "[C]1=CCC=CN1 + [H] (hydrogen atom)", "bond_dissociation_enthalpy_ev": 4.828}
{"bond": "N-H", "radicals_formed": "C1=C[N]C=CC1 + [H] (hydrogen atom)", "bond_dissociation_enthalpy_ev": 3.460}
{"bond": "C-H", "radicals_formed": "[CH]1C=CNC=C1 + [H] (hydrogen atom)", "bond_dissociation_enthalpy_ev": 3.084}